Bond dissociation enthalpy by substituent, computed (isolated molecules, 298.15 K, from a machine-learned potential, ±0.02 eV)

substituent: molecule, product, bond dissociation enthalpy (eV)
- tert-butyl: CC(=O)CC(N)C(C)(C)C, CC(=O)[CH]C(N)C(C)(C)C + [H], 3.996
- H: CC(=O)CCN, CC(=O)[CH]CN + [H], 4.059
- 4-methylphenyl: CC(=O)CC(N)c1ccc(C)cc1, CC(=O)[CH]C(N)c1ccc(C)cc1 + [H], 4.109
- fluoromethyl: CC(=O)CC(N)CF, CC(=O)[CH]C(N)CF + [H], 4.053
- ethynyl: C#CC(N)CC(C)=O, C#CC(N)[CH]C(C)=O + [H], 4.141
- hydroxy: CC(=O)CC(N)O, CC(=O)[CH]C(N)O + [H], 4.110
- hydroxymethyl: CC(=O)CC(N)CO, CC(=O)[CH]C(N)CO + [H], 4.061
- carboxymethyl: CC(=O)CC(N)CC(=O)O, CC(=O)[CH]C(N)CC(=O)O + [H], 4.095
- 4-pyridyl: CC(=O)CC(N)c1ccncc1, CC(=O)[CH]C(N)c1ccncc1 + [H], 4.124

- cyclopropyl: C#CCC(C)(C)C1CC1, C#C[CH2] + C[C](C)C1CC1, 3.238
- bromo: C#CCC(C)(C)Br, C#C[CH2] + C[C](C)Br, 3.343
- ethyl: C#CCC(C)(C)CC, C#C[CH2] + CC[C](C)C, 3.330
- acetyl: C#CCC(C)(C)C(C)=O, C#C[CH2] + C[C](C)C(C)=O, 2.909
- acetoxy: C#CCC(C)(C)OC(C)=O, C#C[CH2] + C[C](C)OC(C)=O, 3.375
- acetamido: C#CCC(C)(C)NC(C)=O, C#C[CH2] + C[C](C)NC(C)=O, 3.247
- methylthio: C#CCC(C)(C)SC, C#C[CH2] + CS[C](C)C, 3.109
- aminomethyl: C#CCC(C)(C)CN, C#C[CH2] + C[C](C)CN, 3.377
- mercapto: C#CCC(C)(C)S, C#C[CH2] + C[C](C)S, 3.163
- formyl: C#CCC(C)(C)C=O, C#C[CH2] + C[C](C)C=O, 2.843
- carboxy: C#CCC(C)(C)C(=O)O, C#C[CH2] + C[C](C)C(=O)O, 2.983
- tert-butyl: C#CCC(C)(C)C(C)(C)C, C#C[CH2] + C[C](C)C(C)(C)C, 3.200
- amino: C#CCC(C)(C)N, C#C[CH2] + C[C](C)N, 3.142
- ethynyl: C#CCC(C)(C)C#C, C#C[CH2] + C#C[C](C)C, 2.853
- nitro: C#CCC(C)(C)[N+](=O)[O-], C#C[CH2] + C[C](C)[N+](=O)[O-], 3.134
- chloro: C#CCC(C)(C)Cl, C#C[CH2] + C[C](C)Cl, 3.313
- benzyl: C#CCC(C)(C)Cc1ccccc1, C#C[CH2] + C[C](C)Cc1ccccc1, 3.364
- hydroxy: C#CCC(C)(C)O, C#C[CH2] + C[C](C)O, 3.314
- isopropyl: C#CCC(C)(C)C(C)C, C#C[CH2] + C[C](C)C(C)C, 3.276
- hydroxymethyl: C#CCC(C)(C)CO, C#C[CH2] + C[C](C)CO, 3.378

- acetoxy: CC(=O)OCC(N)CO, CC(=O)OCC([NH])CO + [H], 4.408
- 4-fluorophenyl: NC(CO)Cc1ccc(F)cc1, [NH]C(CO)Cc1ccc(F)cc1 + [H], 4.378
- vinyl: C=CCC(N)CO, C=CCC([NH])CO + [H], 4.398
- ethynyl: C#CCC(N)CO, C#CCC([NH])CO + [H], 4.456
- acetyl: CC(=O)CC(N)CO, CC(=O)CC([NH])CO + [H], 4.389
- phenyl: NC(CO)Cc1ccccc1, [NH]C(CO)Cc1ccccc1 + [H], 4.376
- aminomethyl: NCCC(N)CO, [NH]C(CO)CCN + [H], 4.365
- H: CC(N)CO, CC([NH])CO + [H], 4.377
- cyclopropyl: NC(CO)CC1CC1, [NH]C(CO)CC1CC1 + [H], 4.360
- cyano: N#CCC(N)CO, N#CCC([NH])CO + [H], 4.474
- methylthio: CSCC(N)CO, CSCC([NH])CO + [H], 4.367
- hydroxymethyl: NC(CO)CCO, [NH]C(CO)CCO + [H], 4.435
- ethyl: CCCC(N)CO, CCCC([NH])CO + [H], 4.453